# Computed enthalpies of isomers of C10H11NO3 (isolated molecules, 298.15 K, machine-learned potential, ±0.2 kcal/mol)

| isomer | ΔH relative to the lowest isomer listed (kcal/mol) |
| --- | --- |
| O=[N+]([O-])[C@@H]1CO[C@@H](c2ccccc2)C1 | 0.0 |
| O=[N+]([O-])[C@@H]1CO[C@H](c2ccccc2)C1 | 0.3 |